## Proton affinities (calculated, gas phase, 298.15 K, ±0.02 eV)

### C#CC(=C)C=CSC

ion formed,atom,proton affinity (eV)
C#CC(=C)C=C[SH+]C,S,8.683

### O=CCC(=O)OO

ion formed,atom,proton affinity (eV)
O=CCC(=[OH+])OO,O,8.320

### CCCNC(=O)COC

ion formed,atom,proton affinity (eV)
CCCNC(=[OH+])COC,O,9.425